Bonds broken and formed (computed, gas phase, 298.15 K, bond dissociation enthalpies in kcal/mol, machine-learned potential, ±0.5 kcal/mol)

N#CCc1nccc(Br)n1 + ammonia (N) -> NCc1nccc(Br)n1 + hydrogen cyanide (C#N); broken C-C in N#CCc1nccc(Br)n1 107.8, N-H in ammonia (N) 107.2; formed C-N in NCc1nccc(Br)n1 76.1, C-H in hydrogen cyanide (C#N) 126.3; ΔH 215.0 - 202.4 = 12.6 kcal/mol

Fc1ccc(C2CC2)s1 + hydrogen bromide (Br) -> Brc1ccc(C2CC2)s1 + hydrogen fluoride (F); broken C-F in Fc1ccc(C2CC2)s1 123.9, Br-H in hydrogen bromide (Br) 87.2; formed C-Br in Brc1ccc(C2CC2)s1 83.6, F-H in hydrogen fluoride (F) 136.3; ΔH 211.1 - 219.9 = -8.8 kcal/mol